Geometry (computed, isolated molecules, Å, at the energy minimum)

23
C10H10BrNS
C -2.9812 -4.1122 -1.3029
Br -2.3724 -2.0600 1.8449
C 0.2107 -0.5323 0.2553
C 1.1701 3.5809 1.4472
S 0.0369 -2.2197 -0.1514
H -2.2653 -1.6970 -0.6040
H 0.2350 1.7102 1.8813
H -3.4869 -3.3335 -1.8580
C -2.0994 -3.8209 -0.3490
H -0.4484 -0.1715 1.0361
C 0.8741 2.2499 1.1971
N 1.9667 4.3313 0.6776
C -1.7399 -2.4232 0.0079
H 2.7237 1.9812 -1.6092
C 2.2624 2.4049 -0.7274
H -1.5996 -4.6003 0.2130
H 0.7505 4.0734 2.3149
C 1.4227 1.6291 0.0718
C 1.1535 0.2397 -0.3026
H -3.2196 -5.1365 -1.5464
C 2.4976 3.7314 -0.3891
H 1.7641 -0.1669 -1.1010
H 3.1445 4.3420 -1.0060

Structure: C=C[C@@H](Br)S/C=C/c1ccncc1

23
C10H10BrNS
H 0.0060 1.4230 -2.8174
H -0.4093 -2.6939 -0.8182
S 0.7946 0.8184 -0.6323
H 2.0914 3.2915 -1.5152
H -1.7951 -3.4208 0.9943
H 0.6117 5.0357 -2.3950
H 0.1156 -0.1580 4.0524
C 0.9148 1.5931 -2.2487
C 0.0718 -0.8041 2.0090
H 0.4996 -1.0080 -2.1563
H 0.7969 -0.0656 1.7028
Br 2.3462 0.8029 -3.3526
H -0.5016 3.7411 -3.1045
C -0.3016 -0.8641 3.3460
C -0.4700 -1.7235 1.1076
C 0.3914 3.9900 -2.5475
C 0.3344 -0.7960 -1.1077
C -0.1681 -1.7621 -0.3210
C 1.1938 3.0426 -2.0672
C -1.3514 -2.6717 1.6361
H -2.3505 -3.3700 3.4009
N -1.1576 -1.7563 3.8482
C -1.6630 -2.6442 2.9863

Structure: C=C[C@@H](Br)S/C=C\c1ccncc1

29
C8H15BO5
C 1.1694 -1.7757 0.6433
C -1.0579 -0.4012 -0.9113
O 0.3112 3.6131 0.3589
B -0.3473 2.4140 0.3909
C 0.5906 1.1198 0.3745
O 1.9613 1.5318 0.2154
H -0.2912 4.3580 0.4106
H -2.4311 -2.3045 -3.1013
O -1.9895 -0.1966 -0.1593
C 1.4041 -0.8174 1.8059
C 0.4724 0.3880 1.7248
H 0.1622 -2.2013 0.7152
O -1.1880 -1.1766 -1.9902
H -2.0417 1.5077 0.4490
H 0.5555 0.6588 -1.7295
H -0.5614 0.0674 1.8676
H 0.7077 1.0970 2.5213
C -2.4923 -1.7409 -2.1782
H -3.2376 -0.9540 -2.2537
H -2.7426 -2.3920 -1.3449
C 1.3324 -1.0506 -0.6876
H 1.8668 -2.6127 0.6945
H 2.4377 -0.4692 1.7778
H 1.2569 -1.3290 2.7579
H 1.9761 2.4920 0.2434
H 2.3399 -0.6437 -0.7599
O -1.6942 2.4110 0.4862
H 1.1788 -1.7255 -1.5275
C 0.3519 0.1323 -0.7937

Structure: COC(=O)[C@@H]1CCCC[C@]1(O)B(O)O

52
C18H28N3O2P
O -1.4768 1.1339 -3.5947
C -0.3924 -0.2258 2.5707
C -2.7993 -0.6131 -2.1679
C -1.8189 1.4753 -2.4902
H -0.0220 -2.6044 -1.9375
H -1.8760 2.8450 -0.8470
C 1.5678 0.7487 -1.3026
H -0.4092 5.5544 -1.3672
H 1.7336 -2.9264 3.0211
C -0.7433 -2.2621 3.9275
C 2.4300 2.4799 -0.3580
H -1.8267 -2.1624 3.8536
H 1.7778 -1.3392 3.7957
H 3.7415 0.6700 -0.7378
P 0.2393 3.3101 -2.0338
H 2.5733 1.5244 -3.0419
H -0.1638 0.2756 3.5122
C 0.9992 2.1322 -0.8439
C 1.9470 0.6758 -2.7690
H -1.4549 -0.0941 2.3624
H -1.7487 -3.8835 2.4094
C 0.1691 4.7579 -0.9000
H -1.8809 -1.1030 -2.4741
H -2.1183 3.5586 -2.4523
C -0.0212 -2.1120 0.1403
C 1.4752 -1.8746 2.8944
N 0.8980 -1.0365 -0.0573
H 0.1758 0.2612 1.7819
C -1.6995 -4.2189 0.3112
H 2.5033 3.0087 0.5888
H -2.3844 -5.0554 0.3638
C -0.0368 -1.7136 2.6879
C 2.7672 0.9749 -0.3608
H -0.2813 4.5086 0.0623
H -3.4710 -0.5330 -3.0189
H -0.4999 -3.3099 4.1036
H -0.4144 -1.6952 4.7980
H -3.2694 -1.1536 -1.3542
H 0.3436 1.9752 0.0190
C -0.4601 -2.4616 1.4268
H 1.1784 5.1317 -0.7333
O -2.5070 0.6914 -1.6485
N -1.2462 -3.9044 -0.9028
C -1.3359 -3.5465 1.4717
N 0.6198 -0.3380 -1.0496
C -0.4183 -2.8646 -0.9643
H 2.5074 -0.2412 -2.9552
H 2.9875 3.0287 -1.1177
H 2.0339 -1.4799 2.0497
H 1.0584 0.6863 -3.3986
C -1.5445 2.8234 -1.8848
H 2.5943 0.5209 0.6118

Structure: COC(=O)C[P@@](C)[C@@H]1CC[C@@]1(C)/N=N/c1cnccc1C(C)(C)C